**Reaction energies, calculated (gas phase, 298.15 K, from a machine-learned potential, ±3 kJ/mol)**

{"reaction": "CC(=O)NC1CCC(N(C)C)CC1 + ClCl ⇌ CN(C)C1CCC(NC(=O)CCl)CC1 + Cl", "reaction_enthalpy_kj_per_mol": -114}
{"reaction": "CC(=O)NC1CCC(N(C)C)CC1 + C ⇌ CC + CN(C)C1CCC(NC=O)CC1", "reaction_enthalpy_kj_per_mol": 38}
{"reaction": "CC(=O)NC1CCC(N(C)C)CC1 + O ⇌ CC(=O)O + CN(C)C1CCC(N)CC1", "reaction_enthalpy_kj_per_mol": 25}
{"reaction": "NC(O)(CS)c1ccncc1 ⇌ NC(=CS)c1ccncc1 + O", "reaction_enthalpy_kj_per_mol": 56}
{"reaction": "NC(O)(CS)c1ccncc1 + C ⇌ CCS + NC(O)c1ccncc1", "reaction_enthalpy_kj_per_mol": 38}
{"reaction": "NC(O)(CS)c1ccncc1 + O[N+](=O)[O-] ⇌ NC(O)(CS)c1ccnc([N+](=O)[O-])c1 + O", "reaction_enthalpy_kj_per_mol": -122}
{"reaction": "NC(O)(CS)c1ccncc1 + C ⇌ CC(N)(O)c1ccncc1 + CS", "reaction_enthalpy_kj_per_mol": 20}
{"reaction": "NC(O)(CS)c1ccncc1 + ClCl ⇌ NC(O)(c1ccncc1)C(S)Cl + Cl", "reaction_enthalpy_kj_per_mol": -110}
{"reaction": "NC(O)(CS)c1ccncc1 + O[N+](=O)[O-] ⇌ NC(O)(CS)c1ccncc1[N+](=O)[O-] + O", "reaction_enthalpy_kj_per_mol": -100}
{"reaction": "NC(O)(CS)c1ccncc1 + ClCl ⇌ NC(O)(CS)c1ccnc(Cl)c1 + Cl", "reaction_enthalpy_kj_per_mol": -131}
{"reaction": "NC(O)(CS)c1ccncc1 + ClCl ⇌ NC(O)(CS)c1ccncc1Cl + Cl", "reaction_enthalpy_kj_per_mol": -106}
{"reaction": "Oc1ccnc(Cc2ccccc2)c1 + ClCl ⇌ Oc1ccnc(Cc2ccccc2)c1Cl + Cl", "reaction_enthalpy_kj_per_mol": -127}
{"reaction": "Oc1ccnc(Cc2ccccc2)c1 + O[N+](=O)[O-] ⇌ O=[N+]([O-])c1ccccc1Cc1cc(O)ccn1 + O", "reaction_enthalpy_kj_per_mol": -123}
{"reaction": "Oc1ccnc(Cc2ccccc2)c1 + ClCl ⇌ Oc1cc(Cc2ccccc2)ncc1Cl + Cl", "reaction_enthalpy_kj_per_mol": -124}
{"reaction": "Oc1ccnc(Cc2ccccc2)c1 + ClCl ⇌ Oc1ccnc(C(Cl)c2ccccc2)c1 + Cl", "reaction_enthalpy_kj_per_mol": -116}
{"reaction": "Oc1ccnc(Cc2ccccc2)c1 + O[N+](=O)[O-] ⇌ O=[N+]([O-])c1ccc(Cc2cc(O)ccn2)cc1 + O", "reaction_enthalpy_kj_per_mol": -131}
{"reaction": "N#CCC(=C=O)Cc1cccs1 + ClCl ⇌ N#CCC(=C=O)C(Cl)c1cccs1 + Cl", "reaction_enthalpy_kj_per_mol": -110}
{"reaction": "N#CCC(=C=O)Cc1cccs1 + ClCl ⇌ N#CC(Cl)C(=C=O)Cc1cccs1 + Cl", "reaction_enthalpy_kj_per_mol": -95}
{"reaction": "N#CCC(=C=O)Cc1cccs1 + ClCl ⇌ N#CCC(=C=O)Cc1ccc(Cl)s1 + Cl", "reaction_enthalpy_kj_per_mol": -106}
{"reaction": "N#CCC(=C=O)Cc1cccs1 + O[N+](=O)[O-] ⇌ N#CCC(=C=O)Cc1sccc1[N+](=O)[O-] + O", "reaction_enthalpy_kj_per_mol": -119}
{"reaction": "N#CCC(=C=O)Cc1cccs1 + C ⇌ CC(=C=O)CC#N + Cc1cccs1", "reaction_enthalpy_kj_per_mol": 15}
{"reaction": "N#CCC(=C=O)Cc1cccs1 + O[N+](=O)[O-] ⇌ N#CCC(=C=O)Cc1ccc([N+](=O)[O-])s1 + O", "reaction_enthalpy_kj_per_mol": -109}
{"reaction": "N#CCC(=C=O)Cc1cccs1 + O ⇌ NC(=O)CC(=C=O)Cc1cccs1", "reaction_enthalpy_kj_per_mol": -76}
{"reaction": "N#CCC(=C=O)Cc1cccs1 + ClCl ⇌ N#CCC(=C=O)Cc1sccc1Cl + Cl", "reaction_enthalpy_kj_per_mol": -117}
{"reaction": "C#CCC(=O)NCO + C ⇌ C#CCC + O=CNCO", "reaction_enthalpy_kj_per_mol": 38}
{"reaction": "C#CCC(=O)NCO + ClCl ⇌ C#CC(Cl)C(=O)NCO + Cl", "reaction_enthalpy_kj_per_mol": -92}
{"reaction": "C#CCC(=O)NCO ⇌ C#CCC(=O)NC=O + [H][H]", "reaction_enthalpy_kj_per_mol": 47}
{"reaction": "C#CCC(=O)NCO + ClCl ⇌ C#CCC(=O)NC(O)Cl + Cl", "reaction_enthalpy_kj_per_mol": -131}
{"reaction": "C#CCC(=O)NCO + [H][H] ⇌ C=CCC(=O)NCO", "reaction_enthalpy_kj_per_mol": -168}
{"reaction": "C#CCC(=O)NCO + O ⇌ C#CCC(=O)O + NCO", "reaction_enthalpy_kj_per_mol": 38}
{"reaction": "C#CCC(=O)NCO + C ⇌ C#C + CCC(=O)NCO", "reaction_enthalpy_kj_per_mol": 29}
{"reaction": "N#CC=CCC1CC1 + ClCl ⇌ N#CC=CCC1(Cl)CC1 + Cl", "reaction_enthalpy_kj_per_mol": -126}
{"reaction": "N#CC=CCC1CC1 + [H][H] ⇌ CCCCC=CC#N", "reaction_enthalpy_kj_per_mol": -152}
{"reaction": "N#CC=CCC1CC1 + O ⇌ N#CC(O)CCC1CC1", "reaction_enthalpy_kj_per_mol": -21}
{"reaction": "N#CC=CCC1CC1 + C=CC=C ⇌ N#CC1CC=CCC1CC1CC1", "reaction_enthalpy_kj_per_mol": -161}
{"reaction": "N#CC=CCC1CC1 + C ⇌ CC1CC1 + CC=CC#N", "reaction_enthalpy_kj_per_mol": 11}
{"reaction": "N#CC=CCC1CC1 + Br ⇌ N#CC(Br)CCC1CC1", "reaction_enthalpy_kj_per_mol": -46}
{"reaction": "N#CC=CCC1CC1 + Br ⇌ N#CCC(Br)CC1CC1", "reaction_enthalpy_kj_per_mol": -66}
{"reaction": "N#CC=CCC1CC1 + O ⇌ NC(=O)C=CCC1CC1", "reaction_enthalpy_kj_per_mol": -72}
{"reaction": "c1ccc(-c2ccc3ccccc3n2)cc1 + ClCl ⇌ Clc1ccc2nc(-c3ccccc3)ccc2c1 + Cl", "reaction_enthalpy_kj_per_mol": -122}
{"reaction": "c1ccc(-c2ccc3ccccc3n2)cc1 + O[N+](=O)[O-] ⇌ O=[N+]([O-])c1cccc2ccc(-c3ccccc3)nc12 + O", "reaction_enthalpy_kj_per_mol": -104}
{"reaction": "c1ccc(-c2ccc3ccccc3n2)cc1 + ClCl ⇌ Clc1cc2ccccc2nc1-c1ccccc1 + Cl", "reaction_enthalpy_kj_per_mol": -108}
{"reaction": "c1ccc(-c2ccc3ccccc3n2)cc1 + O[N+](=O)[O-] ⇌ O=[N+]([O-])c1cc2ccccc2nc1-c1ccccc1 + O", "reaction_enthalpy_kj_per_mol": -99}
{"reaction": "CC#CC=CC=NC#N + C ⇌ C=NC#N + CC#CC=CC", "reaction_enthalpy_kj_per_mol": 55}
{"reaction": "CC#CC=CC=NC#N + Cl ⇌ CC#CC(Cl)CC=NC#N", "reaction_enthalpy_kj_per_mol": -20}
{"reaction": "CC#CC=CC=NC#N + O ⇌ CC#CC(O)CC=NC#N", "reaction_enthalpy_kj_per_mol": -8}
{"reaction": "CC#CC=CC=NC#N + ClCl ⇌ N#CN=CC=CC#CCCl + Cl", "reaction_enthalpy_kj_per_mol": -95}
{"reaction": "CC#CC=CC=NC#N + BrBr ⇌ CC#CC(Br)C(Br)C=NC#N", "reaction_enthalpy_kj_per_mol": -66}
{"reaction": "CC#CC=CC=NC#N + Cl ⇌ CC#CCC(Cl)C=NC#N", "reaction_enthalpy_kj_per_mol": -24}
{"reaction": "CC#CC=CC=NC#N + C=CC=C ⇌ CC#CC1CC=CCC1C=NC#N", "reaction_enthalpy_kj_per_mol": -139}
{"reaction": "CC#CC=CC=NC#N + [H][H] ⇌ CC#CC=CCNC#N", "reaction_enthalpy_kj_per_mol": -77}
{"reaction": "OCc1ccc(CO)cc1 + ClCl ⇌ OCc1ccc(CO)c(Cl)c1 + Cl", "reaction_enthalpy_kj_per_mol": -124}
{"reaction": "OCc1ccc(CO)cc1 + ClCl ⇌ OCc1ccc(C(O)Cl)cc1 + Cl", "reaction_enthalpy_kj_per_mol": -138}
{"reaction": "OCc1ccc(CO)cc1 + C ⇌ CO + Cc1ccc(CO)cc1", "reaction_enthalpy_kj_per_mol": 19}
{"reaction": "OCc1ccc(CO)cc1 + O[N+](=O)[O-] ⇌ O=[N+]([O-])c1cc(CO)ccc1CO + O", "reaction_enthalpy_kj_per_mol": -124}
{"reaction": "OCc1ccc(CO)cc1 ⇌ O=Cc1ccc(CO)cc1 + [H][H]", "reaction_enthalpy_kj_per_mol": 57}
{"reaction": "CN(C)C1CCCCC1c1ccccc1 + ClCl ⇌ CN(C)C1CCCCC1c1ccc(Cl)cc1 + Cl", "reaction_enthalpy_kj_per_mol": -125}
{"reaction": "CN(C)C1CCCCC1c1ccccc1 + ClCl ⇌ CN(CCl)C1CCCCC1c1ccccc1 + Cl", "reaction_enthalpy_kj_per_mol": -135}
{"reaction": "CN(C)C1CCCCC1c1ccccc1 + O[N+](=O)[O-] ⇌ CN(C)C1CCCCC1c1cccc([N+](=O)[O-])c1 + O", "reaction_enthalpy_kj_per_mol": -134}
{"reaction": "CN(C)C1CCCCC1c1ccccc1 + O[N+](=O)[O-] ⇌ CN(C)C1CCCCC1c1ccccc1[N+](=O)[O-] + O", "reaction_enthalpy_kj_per_mol": -117}
{"reaction": "CN(C)C1CCCCC1c1ccccc1 + ClCl ⇌ CN(C)C1C(Cl)CCCC1c1ccccc1 + Cl", "reaction_enthalpy_kj_per_mol": -129}
{"reaction": "CN(C)C1CCCCC1c1ccccc1 + ClCl ⇌ CN(C)C1CCCCC1c1cccc(Cl)c1 + Cl", "reaction_enthalpy_kj_per_mol": -126}
{"reaction": "COC(=O)c1nc(CO)c[nH]1 + C ⇌ COC=O + Cc1nc(CO)c[nH]1", "reaction_enthalpy_kj_per_mol": 30}
{"reaction": "COC(=O)c1nc(CO)c[nH]1 + ClCl ⇌ COC(=O)c1nc(CO)c(Cl)[nH]1 + Cl", "reaction_enthalpy_kj_per_mol": -106}
{"reaction": "COC(=O)c1nc(CO)c[nH]1 + ClCl ⇌ COC(=O)c1nc(C(O)Cl)c[nH]1 + Cl", "reaction_enthalpy_kj_per_mol": -140}
{"reaction": "COC(=O)c1nc(CO)c[nH]1 + C ⇌ CO + COC(=O)c1nc(C)c[nH]1", "reaction_enthalpy_kj_per_mol": 21}
{"reaction": "COC(=O)c1nc(CO)c[nH]1 + O[N+](=O)[O-] ⇌ COC(=O)c1nc(CO)c([N+](=O)[O-])[nH]1 + O", "reaction_enthalpy_kj_per_mol": -111}
{"reaction": "COC(=O)c1nc(CO)c[nH]1 ⇌ COC(=O)c1nc(C=O)c[nH]1 + [H][H]", "reaction_enthalpy_kj_per_mol": 63}
{"reaction": "COC(=O)c1nc(CO)c[nH]1 + O ⇌ CO + O=C(O)c1nc(CO)c[nH]1", "reaction_enthalpy_kj_per_mol": 16}
{"reaction": "COC(=O)c1nc(CO)c[nH]1 + ClCl ⇌ O=C(OCCl)c1nc(CO)c[nH]1 + Cl", "reaction_enthalpy_kj_per_mol": -115}
{"reaction": "C1NC2COCNC2N1 + ClCl ⇌ ClC1NC2NCNC2CO1 + Cl", "reaction_enthalpy_kj_per_mol": -150}
{"reaction": "C1NC2COCNC2N1 + ClCl ⇌ ClC12NCNC1COCN2 + Cl", "reaction_enthalpy_kj_per_mol": -123}